Calculated enthalpies of isomers (isolated molecules, 298.15 K, ±1 kJ/mol)

C14H17F:

isomer,enthalpy above the lowest of these (kJ/mol)
Fc1ccc([C@@H]2C[C@H]3CCC[C@@H]2C3)cc1,0.0
Fc1ccc([C@@H]2C[C@@H]3CCC[C@H]2C3)cc1,24.1

C7H7F6NO:

isomer,enthalpy above the lowest of these (kJ/mol)
C=C[C@@H](N/C=C/C(F)(F)F)OC(F)(F)F,0.0
C=C[C@@H](N/C=C\C(F)(F)F)OC(F)(F)F,1.4

C5H7NS2:

isomer,enthalpy above the lowest of these (kJ/mol)
CSc1cscc1N,0.0
CSc1ccc(S)[nH]1,18.0
C=CCSSCC#N,66.4